**Deprotonation enthalpies, computed (gas phase, 298.15 K, from a machine-learned potential, ±0.02 eV)**

CC(C)CC(=NO)C1CO1

ion formed	atom	deprotonation enthalpy (eV)
CC(C)CC(=N[O-])C1CO1	O	15.385

COC(C)(OC1CCC1F)S(=O)(=O)Nc1nccs1

ion formed	atom	deprotonation enthalpy (eV)
COC(C)(OC1CCC1F)S(=O)(=O)[N-]c1nccs1	N	14.150

C#CCC(C)(C)S

ion formed	atom	deprotonation enthalpy (eV)
C#CCC(C)(C)[S-]	S	15.101
[C-]#CCC(C)(C)S	C	16.155

CCCN=C(CS(C)=O)OC

ion formed	atom	deprotonation enthalpy (eV)
CCCN=C([CH-]S(C)=O)OC	C	15.353
[CH2-]S(=O)CC(=NCCC)OC	C	16.051